Enthalpies of homolysis of CONc1ncon1, computed (gas phase, 298.15 K, machine-learned potential, ±1.9 kJ/mol)

| bond | radicals formed | enthalpy of homolysis (kJ/mol) |
| --- | --- | --- |
| N-O | C[O] + [NH]c1ncon1 | 195.5 |
| C-O | [CH3] + [O]Nc1ncon1 | 239.8 |
| N-H | CO[N]c1ncon1 + [H] | 336.3 |
| C-N | CO[NH] + [c]1ncon1 | 381.4 |
| C-H | [CH2]ONc1ncon1 + [H] | 413.8 |
| C-H | CONc1n[c]on1 + [H] | 496.8 |